Bond strengths of NCCC=CS, computed (gas phase, 298.15 K, ±0.4 kcal/mol):

bond: radicals formed | bond dissociation enthalpy (kcal/mol)
C-C: [CH2]N + [CH2]C=CS | 66.5
S-H: NCCC=C[S] + [H] (hydrogen atom) | 80.3
C-H: NC[CH]C=CS + [H] (hydrogen atom) | 85.5
C-N: [NH2] (amino radical) + [CH2]CC=CS | 87.3
C-S: [CH]=CCCN + [SH] (sulfanyl radical) | 87.6
C-H: N[CH]CC=CS + [H] (hydrogen atom) | 92.4
N-H: [NH]CCC=CS + [H] (hydrogen atom) | 100.5
C-C: [CH2]CN + [CH]=CS | 102.7
C-H: NCCC=[C]S + [H] (hydrogen atom) | 105.5
C-H: NCC[C]=CS + [H] (hydrogen atom) | 109.2